Computed conformers (gas phase, atoms numbered as in the SMILES, hydrogens last, machine-learned potential, ±0.4 kJ/mol)

**CCCNc1cccc(S)c1**

conformer: shape | relative energy (kJ/mol)
1: C1-C2-C3-N4 -178°; C2-C3-N4-C5 -173°; C3-N4-C5-C6 165°; C8-C9-S10-H23 -1° | 0.0
2: C1-C2-C3-N4 -178°; C2-C3-N4-C5 -171°; C3-N4-C5-C6 -19°; C8-C9-S10-H23 8° | 0.6
3: C1-C2-C3-N4 -178°; C2-C3-N4-C5 -171°; C3-N4-C5-C6 165°; C8-C9-S10-H23 -179° | 0.6
4: C1-C2-C3-N4 -178°; C2-C3-N4-C5 -172°; C3-N4-C5-C6 -18°; C8-C9-S10-H23 -177° | 1.1
5: C1-C2-C3-N4 -64°; C2-C3-N4-C5 -173°; C3-N4-C5-C6 164°; C8-C9-S10-H23 175° | 1.8

**C(=N/[C@@H]1C[C@H]2CCN[C@@H]2C1)/c1ccc2ccccc2c1**

1: C1-N2-C3-C4 -139°; N2-C1-C11-C12 137° | 0.0
2: C1-N2-C3-C4 -137°; N2-C1-C11-C12 135° | 0.1
3: C1-N2-C3-C4 -138°; N2-C1-C11-C12 -41° | 0.6
4: C1-N2-C3-C4 -135°; N2-C1-C11-C12 -46° | 0.9
5: C1-N2-C3-C4 -134°; N2-C1-C11-C12 -46° | 1.0

**OC[C@@H]([SiH3])CC1CC1**

1: H9-O1-C2-C3 59°; O1-C2-C3-Si4 161°; C2-C3-C5-C6 62°; C3-C5-C6-C7 -165° | 0.0
2: H9-O1-C2-C3 -65°; O1-C2-C3-Si4 177°; C2-C3-C5-C6 -64°; C3-C5-C6-C7 156° | 1.3
3: H9-O1-C2-C3 177°; O1-C2-C3-Si4 172°; C2-C3-C5-C6 167°; C3-C5-C6-C7 -149° | 2.0
4: H9-O1-C2-C3 -66°; O1-C2-C3-Si4 175°; C2-C3-C5-C6 165°; C3-C5-C6-C7 -80° | 2.1
5: H9-O1-C2-C3 68°; O1-C2-C3-Si4 172°; C2-C3-C5-C6 -64°; C3-C5-C6-C7 -88° | 3.2

**C[Si](C)(C)C1=CCC[C@@H]1c1ccc(C#N)cc1**

1: C1-Si2-C5-C6 -4°; C8-C9-C10-C11 119° | 0.0
2: C1-Si2-C5-C6 -131°; C8-C9-C10-C11 117° | 0.6
3: C1-Si2-C5-C6 -137°; C8-C9-C10-C11 -62° | 0.7
4: C1-Si2-C5-C6 173°; C8-C9-C10-C11 97° | 5.1

**COC[C@@H]1N[C@@H]1Cl**

1: C1-O2-C3-C4 -177°; O2-C3-C4-N5 162° | 0.0
2: C1-O2-C3-C4 -75°; O2-C3-C4-N5 172° | 0.6
3: C1-O2-C3-C4 75°; O2-C3-C4-N5 -94° | 2.3
4: C1-O2-C3-C4 180°; O2-C3-C4-N5 -81° | 3.9
5: C1-O2-C3-C4 180°; O2-C3-C4-N5 161° | 4.0

**C=CCc1cccc2ccccc12**

1: C1-C2-C3-C4 -3°; C2-C3-C4-C5 102° | 0.0
2: C1-C2-C3-C4 127°; C2-C3-C4-C5 103° | 1.5
3: C1-C2-C3-C4 -123°; C2-C3-C4-C5 101° | 2.3
4: C1-C2-C3-C4 118°; C2-C3-C4-C5 -11° | 2.9
5: C1-C2-C3-C4 68°; C2-C3-C4-C5 -108° | 9.8